Reaction enthalpies from bond strengths (calculated, gas phase, 298.15 K, bond dissociation enthalpies in kJ/mol, machine-learned potential, ±2 kJ/mol)

CC(=O)C1C=CCCC1 + F -> CF + O=CC1C=CCCC1; broken C-C in CC(=O)C1C=CCCC1 350.9, F-H in F 570.3; formed C-F in CF 461.5, C-H in O=CC1C=CCCC1 371.9; ΔH 921.2 - 833.4 = 87.8 kJ/mol

CC(=O)C1C=CCCC1C1CC1 + N -> CN + O=CC1C=CCCC1C1CC1; broken C-C in CC(=O)C1C=CCCC1C1CC1 352.6, N-H in N 448.6; formed C-N in CN 352.4, C-H in O=CC1C=CCCC1C1CC1 373.3; ΔH 801.2 - 725.7 = 75.5 kJ/mol